## Conformers (calculated, gas phase, atoms numbered as in the SMILES, hydrogens last, machine-learned potential, ±0.4 kJ/mol)

### C=CC/C(Cc1ccc(F)cc1)=N\C

conformer: shape | ΔE (kJ/mol)
1: C1-C2-C3-C4 9°; C2-C3-C4-C5 89°; C3-C4-C5-C6 72°; C4-C5-C6-C7 64° | 0.00
2: C1-C2-C3-C4 -115°; C2-C3-C4-C5 82°; C3-C4-C5-C6 73°; C4-C5-C6-C7 64° | 1.83
3: C1-C2-C3-C4 -117°; C2-C3-C4-C5 104°; C3-C4-C5-C6 -61°; C4-C5-C6-C7 111° | 2.36
4: C1-C2-C3-C4 -120°; C2-C3-C4-C5 -96°; C3-C4-C5-C6 65°; C4-C5-C6-C7 68° | 2.49
5: C1-C2-C3-C4 122°; C2-C3-C4-C5 90°; C3-C4-C5-C6 72°; C4-C5-C6-C7 64° | 3.38

### COC(=O)[C@@H]1COC(=O)[C@@H]1CC(=O)O

1: C1-O2-C3-O4 5°; O2-C3-C5-C6 -135°; C8-C10-C11-C12 170°; C10-C11-C12-O13 -3°; C11-C12-O14-H24 180° | 0.00
2: C1-O2-C3-O4 0°; O2-C3-C5-C6 40°; C8-C10-C11-C12 171°; C10-C11-C12-O13 -13°; C11-C12-O14-H24 180° | 2.93
3: C1-O2-C3-O4 -7°; O2-C3-C5-C6 1°; C8-C10-C11-C12 -52°; C10-C11-C12-O13 -4°; C11-C12-O14-H24 -180° | 6.04
4: C1-O2-C3-O4 1°; O2-C3-C5-C6 -157°; C8-C10-C11-C12 73°; C10-C11-C12-O13 34°; C11-C12-O14-H24 -179° | 8.83
5: C1-O2-C3-O4 -5°; O2-C3-C5-C6 56°; C8-C10-C11-C12 171°; C10-C11-C12-O13 -9°; C11-C12-O14-H24 177° | 9.41

### COC(=O)[C@@H]1COC(=O)[C@H]1CC(=O)O

1: C1-O2-C3-O4 0°; O2-C3-C5-C6 -58°; C8-C10-C11-C12 59°; C10-C11-C12-O13 4°; C11-C12-O14-H24 179° | 0.00
2: C1-O2-C3-O4 -7°; O2-C3-C5-C6 50°; C8-C10-C11-C12 -165°; C10-C11-C12-O13 10°; C11-C12-O14-H24 -179° | 1.28
3: C1-O2-C3-O4 0°; O2-C3-C5-C6 -174°; C8-C10-C11-C12 57°; C10-C11-C12-O13 4°; C11-C12-O14-H24 179° | 1.49
4: C1-O2-C3-O4 0°; O2-C3-C5-C6 175°; C8-C10-C11-C12 58°; C10-C11-C12-O13 4°; C11-C12-O14-H24 179° | 1.75
5: C1-O2-C3-O4 3°; O2-C3-C5-C6 -88°; C8-C10-C11-C12 179°; C10-C11-C12-O13 -79°; C11-C12-O14-H24 -175° | 2.95